# Reaction enthalpies from bond strengths, computed (isolated molecules, 298.15 K, bond dissociation enthalpies in kJ/mol, machine-learned potential, ±2 kJ/mol)

c1ncc(C2CO2)s1 + OO -> Oc1cncs1 + OC1CO1; broken C-C in c1ncc(C2CO2)s1 475.6, O-O in OO 209.5; formed C-O in Oc1cncs1 462.1, C-O in OC1CO1 441.5; ΔH 685.1 - 903.6 = -218.5 kJ/mol

CS(=O)CC=NO + O -> OC=NO + CS(C)=O; broken C-C in CS(=O)CC=NO 405.1, O-H in O 496.4; formed C-O in OC=NO 466.2, C-H in CS(C)=O 424.5; ΔH 901.5 - 890.7 = 10.8 kJ/mol

O=C(O)C=C(O)CCl + [H][H] -> O=CC=C(O)CCl + O; broken C-O in O=C(O)C=C(O)CCl 471.1, H-H in [H][H] 435.4; formed C-H in O=CC=C(O)CCl 393.4, O-H in O 496.4; ΔH 906.5 - 889.8 = 16.7 kJ/mol

CCC(=O)C=CCCO + S -> CCC(=O)C=CCS + CO; broken C-C in CCC(=O)C=CCCO 293.1, S-H in S 380.5; formed C-S in CCC(=O)C=CCS 240.2, C-H in CO 401.6; ΔH 673.6 - 641.8 = 31.8 kJ/mol